Computed proton affinities (gas phase, 298.15 K, machine-learned potential, ±0.5 kcal/mol)

CN(C)C(=O)C=CC(O)[Si](C)(C)C:

| ion formed | atom | proton affinity (kcal/mol) |
| --- | --- | --- |
| CN(C)C(=[OH+])C=CC(O)[Si](C)(C)C | O | 232.5 |

N#Cc1ccc(S)s1:

| ion formed | atom | proton affinity (kcal/mol) |
| --- | --- | --- |
| [NH+]#Cc1ccc(S)s1 | N | 195.4 |
| N#Cc1ccc([SH2+])s1 | S | 174.8 |